One bond to hydrogen stretched or pressed: computed positions (Å) and forces (kJ/mol/Å, ±0.9); atoms in the order of the SMILES, hydrogens last

| molecule | bond | relaxed length (Å) | length (Å) | force on H, away from its neighbour (kJ/mol/Å) | energy above the relaxed shape (kJ/mol) |
| --- | --- | --- | --- | --- | --- |
| CC(=O)CCC1CC1 | C8–H19 | 1.081 | 1.188 | -263.4 | 15.6 |

# CC(=O)CCC1CC1

| atom | x (Å) | y (Å) | z (Å) | Fx (kJ/mol/Å) | Fy (kJ/mol/Å) | Fz (kJ/mol/Å) |
| --- | --- | --- | --- | --- | --- | --- |
| C1 | 0.778 | -2.969 | 0.593 | -1.3 | -2.9 | -1.2 |
| C2 | -0.068 | -1.731 | 0.757 | 3.5 | 0.2 | 0.7 |
| O3 | -1.277 | -1.786 | 0.783 | -3.4 | -0.2 | -0.5 |
| C4 | 0.682 | -0.424 | 0.902 | -0.4 | 1.0 | -2.8 |
| C5 | -0.208 | 0.806 | 0.811 | -1.3 | 0.3 | 0.9 |
| C6 | -0.770 | 1.012 | -0.571 | 9.4 | 3.4 | 3.6 |
| C7 | -1.085 | 2.401 | -1.039 | 6.2 | -0.1 | 1.2 |
| C8 | 0.094 | 1.660 | -1.616 | 217.7 | 74.3 | 74.8 |
| H9 | 0.147 | -3.853 | 0.607 | 1.4 | 1.1 | 0.2 |
| H10 | 1.523 | -3.027 | 1.385 | 0.7 | 0.4 | 0.3 |
| H11 | 1.317 | -2.918 | -0.354 | -1.1 | 0.6 | 0.9 |
| H12 | 1.198 | -0.466 | 1.866 | 0.4 | -0.2 | 1.2 |
| H13 | 1.469 | -0.391 | 0.143 | -0.5 | 0.2 | 0.3 |
| H14 | 0.377 | 1.687 | 1.088 | -0.2 | -0.2 | -0.9 |
| H15 | -1.021 | 0.717 | 1.532 | -0.3 | -0.5 | -0.2 |
| H16 | -1.434 | 0.230 | -0.913 | 0.5 | -0.9 | -1.2 |
| H17 | -0.876 | 3.212 | -0.358 | -0.9 | 0.3 | 0.8 |
| H18 | -1.950 | 2.545 | -1.667 | 0.1 | 1.1 | -2.3 |
| H19 | 1.177 | 2.018 | -1.285 | -239.3 | -80.4 | -75.1 |
| H20 | 0.024 | 1.310 | -2.634 | 8.5 | 2.3 | -0.8 |